Calculated reaction energies (isolated molecules, 298.15 K, ±0.03 eV)

reaction: reaction enthalpy (eV)
- CSc1ncc(CO)cn1 + chlorine (ClCl) ⇌ CSc1ncc(CO)c(Cl)n1 + hydrogen chloride (Cl): -1.371
- CSc1ncc(CO)cn1 + chlorine (ClCl) ⇌ OCc1cnc(SCCl)nc1 + hydrogen chloride (Cl): -1.125
- CSc1ncc(CO)cn1 + methane (C) ⇌ methanol (CO) + CSc1ncc(C)cn1: 0.172
- CSc1ncc(CO)cn1 + hydrogen peroxide (OO) ⇌ CS(=O)c1ncc(CO)cn1 + water (O): -1.874
- CSc1ncc(CO)cn1 + nitric acid (O[N+](=O)[O-]) ⇌ CSc1ncc(CO)c([N+](=O)[O-])n1 + water (O): -1.216
- CSc1ncc(CO)cn1 ⇌ CSc1ncc(C=O)cn1 + hydrogen ([H][H]): 0.637
- CSc1ncc(CO)cn1 + chlorine (ClCl) ⇌ CSc1ncc(C(O)Cl)cn1 + hydrogen chloride (Cl): -1.406